# Calculated conformers (isolated molecules, atoms numbered as in the SMILES, hydrogens last, from a machine-learned potential, ±0.1 kcal/mol)

## C1C[C@H]2C[C@H]3CCO[C@@H]3O[C@@H]2CCO1

conformer	shape	relative energy (kcal/mol)
1	C2 on C3 equatorial; C6 on C5 equatorial; O8 on C9 equatorial; C12 on C11 equatorial	0.00
2	C2 on C3 equatorial; C6 on C5 equatorial; O8 on C9 equatorial; C12 on C11 equatorial	1.23
3	C2 on C3 equatorial; C6 on C5 equatorial; O8 on C9 equatorial; C12 on C11 equatorial	4.28
4	C2 on C3 equatorial; C6 on C5 equatorial; O8 on C9 equatorial; C12 on C11 equatorial	5.09

## C1C[C@H]2C[C@H]3CCS[C@H]3[C@H]2C1

conformer	shape	relative energy (kcal/mol)
1	differs in other angles	0.00
2	differs in other angles	1.76
3	differs in other angles	2.93

## C1C[C@H]2C[C@H]3CNC[C@H]3[C@@H]2CN1

conformer	shape	relative energy (kcal/mol)
1	C4 on C3 equatorial; C9 on C10 equatorial	0.00
2	C4 on C3 equatorial; C9 on C10 equatorial	1.86